**Computed enthalpies of isomers (gas phase, 298.15 K, from a machine-learned potential, ±0.2 kcal/mol)**

C8H15N7S

isomer: relative enthalpy (kcal/mol)
c1nnnn1CS[C@H]1CN[C@@H]2CNCN[C@H]21: 4.6
c1nnnn1CS[C@H]1CN[C@H]2CNCN[C@@H]21: 3.6
c1nnnn1CS[C@H]1CN[C@@H]2CNCN[C@@H]21: 1.2
c1nnnn1CS[C@H]1CN[C@H]2CNCN[C@H]21: 0.0

C8H15NOS

CS[C@H]1CCCC[C@H]1C(N)=O: 0.8
CS[C@H]1CCCC[C@@H]1C(N)=O: 0.0

C14H20N2O3S

O=C(Cc1cc[nH]c1)[C@H]1CCON1[C@H](O)[C@@H]1CCSC1: 3.3
O=C(Cc1cc[nH]c1)[C@H]1CCON1[C@@H](O)[C@H]1CCSC1: 2.3
O=C(Cc1cc[nH]c1)[C@H]1CCON1[C@H](O)[C@H]1CCSC1: 0.8
O=C(Cc1cc[nH]c1)[C@H]1CCON1[C@@H](O)[C@@H]1CCSC1: 0.0

C9H12O3

OCC/C=C(/O)Cc1ccco1: 1.7
OCC/C=C(\O)Cc1ccco1: 0.0

C5H9F

C=C[C@H](F)CC: 3.3
C=C(C)[C@H](C)F: 0.0

C10H15F3O

C=CO[C@H](/C=C\C(C)(C)C)C(F)(F)F: 4.3
C=CO[C@H](/C=C/C(C)(C)C)C(F)(F)F: 0.0